# Computed electron affinities of radicals (isolated molecules, 298.15 K, ±1.7 kJ/mol)

radical: anion, electron affinity (kJ/mol)
[C]#CC=CP: [C-]#CC=CP, 310.5